**Reaction enthalpies from bond strengths, calculated (isolated molecules, 298.15 K, bond dissociation enthalpies in kJ/mol, ±2 kJ/mol)**

CC(C=O)CCCl + hydrogen chloride, Cl -> ClCCCl + propanal, CCC=O: ΔH 34.3 kJ/mol
  broken: C-C in CC(C=O)CCCl 330.5, Cl-H in hydrogen chloride, Cl 431.1
  formed: C-Cl in ClCCCl 350.0, C-H in propanal, CCC=O 377.3

NC1CC1C=C[N+](=O)[O-] + methane, C -> CC1CC1C=C[N+](=O)[O-] + ammonia, N: ΔH -16.6 kJ/mol
  broken: C-N in NC1CC1C=C[N+](=O)[O-] 405.1, C-H in methane, C 438.0
  formed: C-C in CC1CC1C=C[N+](=O)[O-] 411.1, N-H in ammonia, N 448.6

C=CCC(C)(C)C(C)(C)C + hydrogen, [H][H] -> C=CCC(C)(C)C(C)C + methane, C: ΔH -55.7 kJ/mol
  broken: C-C in C=CCC(C)(C)C(C)(C)C 349.4, H-H in hydrogen, [H][H] 435.4
  formed: C-H in C=CCC(C)(C)C(C)C 402.5, C-H in methane, C 438.0

CC(=O)CC(NC(C)=O)OC(C)=O + water, O -> CC(=O)CC(NO)OC(C)=O + acetaldehyde, CC=O: ΔH 266.3 kJ/mol
  broken: N-C in CC(=O)CC(NC(C)=O)OC(C)=O 407.5, O-H in water, O 496.4
  formed: N-O in CC(=O)CC(NO)OC(C)=O 264.7, C-H in acetaldehyde, CC=O 372.9